# Conformers of O/N=C/N(CCc1ncno1)c1c[nH]cc1C(F)(F)F, computed (isolated molecules, atoms numbered as in the SMILES, hydrogens last, from a machine-learned potential, ±0.004 eV)

| conformer | shape | ΔE (eV) |
| --- | --- | --- |
| 1 | H21-O1-N2-C3 -179°; N2-C3-N4-C5 -1°; C3-N4-C5-C6 -73°; N4-C5-C6-C7 -62°; C5-C6-C7-N8 -68° | 0.000 |
| 2 | H21-O1-N2-C3 -176°; N2-C3-N4-C5 -3°; C3-N4-C5-C6 -88°; N4-C5-C6-C7 59°; C5-C6-C7-N8 -93° | 0.002 |
| 3 | H21-O1-N2-C3 180°; N2-C3-N4-C5 -1°; C3-N4-C5-C6 -76°; N4-C5-C6-C7 -178°; C5-C6-C7-N8 81° | 0.107 |